# Geometry (calculated, gas phase, Å, at the energy minimum)

## O=C(O)[C@H]1[C@@H](CCc2cncs2)CCCC[C@H]1O, C13H19NO3S

Rotational constants (GHz): 0.564, 0.261, 0.247

37
C13H19NO3S
O 0.375 2.368 2.374
C 0.156 1.198 2.169
O -0.440 0.423 3.099
C 0.509 0.429 0.921
C -0.740 0.017 0.108
C -1.575 -1.085 0.767
C -0.799 -2.353 1.135
C -0.021 -2.911 -0.014
C 1.331 -3.014 -0.166
N 1.781 -3.517 -1.364
C 0.773 -3.796 -2.133
S -0.779 -3.470 -1.458
C -1.624 1.224 -0.238
C -1.306 1.884 -1.582
C 0.184 2.028 -1.900
C 1.073 2.393 -0.710
C 1.556 1.183 0.088
O 2.665 1.522 0.908
H -0.615 0.999 3.855
H 1.008 -0.478 1.269
H -0.348 -0.406 -0.823
H -2.070 -0.703 1.660
H -2.363 -1.352 0.058
H -0.103 -2.152 1.951
H -1.502 -3.099 1.508
H 2.050 -2.731 0.589
H 0.869 -4.206 -3.126
H -2.670 0.909 -0.250
H -1.551 1.970 0.557
H -1.776 1.309 -2.384
H -1.776 2.869 -1.597
H 0.560 1.101 -2.340
H 0.294 2.787 -2.675
H 0.577 3.109 -0.051
H 1.981 2.873 -1.077
H 1.950 0.456 -0.628
H 2.367 2.221 1.498

## O=C(O)[C@H]1[C@@H](CCc2cncs2)CCCC[C@@H]1O, C13H19NO3S

Rotational constants (GHz): 0.553, 0.230, 0.207

37
C13H19NO3S
O -1.571 -2.291 -1.816
C -0.793 -1.401 -2.068
O -0.939 -0.636 -3.166
C 0.440 -1.049 -1.261
C 0.591 0.476 -1.048
C -0.204 1.027 0.135
C -1.718 0.854 -0.007
C -2.475 1.478 1.121
C -3.371 2.505 1.083
N -3.908 2.899 2.285
C -3.421 2.174 3.246
S -2.287 0.973 2.757
C 2.067 0.886 -1.004
C 2.896 0.394 0.178
C 2.930 -1.121 0.367
C 1.638 -1.686 0.951
C 0.492 -1.955 -0.022
O 0.640 -3.304 -0.450
H -1.717 -0.976 -3.627
H 1.268 -1.361 -1.906
H 0.187 0.949 -1.945
H 0.121 0.571 1.071
H 0.013 2.095 0.227
H -2.056 1.318 -0.936
H -1.974 -0.207 -0.071
H -3.676 3.009 0.179
H -3.689 2.292 4.284
H 2.111 1.977 -1.030
H 2.535 0.536 -1.928
H 2.534 0.851 1.103
H 3.915 0.761 0.039
H 3.742 -1.360 1.054
H 3.174 -1.621 -0.575
H 1.299 -1.017 1.744
H 1.833 -2.648 1.424
H -0.453 -1.858 0.522
H -0.174 -3.533 -0.910

## O=C(O)[C@H]1[C@H](OCO)COC[C@H]1Oc1cccc(F)c1, C13H15FO6

Rotational constants (GHz): 0.611, 0.182, 0.169

35
C13H15FO6
O -1.849 2.156 0.963
C -1.418 1.142 1.454
O -0.883 1.113 2.684
C -1.394 -0.219 0.804
C -2.084 -0.215 -0.558
O -3.482 -0.338 -0.345
C -4.278 0.681 -0.906
O -4.501 1.746 -0.041
C -1.565 -1.389 -1.389
O -1.158 -2.459 -0.555
C 0.049 -2.141 0.101
C 0.038 -0.731 0.714
O 0.726 0.219 -0.101
C 2.088 0.220 -0.073
C 2.866 -0.694 0.634
C 4.255 -0.579 0.590
C 4.877 0.418 -0.144
C 4.067 1.304 -0.836
F 4.644 2.280 -1.554
C 2.691 1.232 -0.820
H -0.932 2.014 3.029
H -1.947 -0.905 1.449
H -1.867 0.721 -1.077
H -3.819 1.019 -1.842
H -5.249 0.238 -1.105
H -3.649 2.146 0.170
H -2.368 -1.764 -2.018
H -0.728 -1.067 -2.017
H 0.175 -2.889 0.883
H 0.891 -2.212 -0.596
H 0.489 -0.737 1.706
H 2.420 -1.491 1.207
H 4.857 -1.288 1.141
H 5.950 0.518 -0.188
H 2.089 1.944 -1.365

## O=C(O)[C@H]1[C@H](OCO)COC[C@@H]1Oc1cccc(F)c1, C13H15FO6

Rotational constants (GHz): 0.769, 0.159, 0.143

35
C13H15FO6
O -1.252 -1.950 1.448
C -0.899 -1.973 0.296
O -0.500 -3.091 -0.327
C -0.856 -0.757 -0.595
C -2.225 -0.089 -0.614
O -3.128 -0.999 -1.224
C -4.410 -1.009 -0.658
O -5.135 0.162 -0.913
C -2.154 1.220 -1.388
O -1.171 2.077 -0.838
C 0.117 1.505 -0.912
C 0.176 0.233 -0.076
O 1.441 -0.401 -0.196
C 2.489 0.083 0.531
C 2.411 1.130 1.446
C 3.561 1.517 2.133
C 4.778 0.887 1.925
C 4.813 -0.149 1.005
F 5.978 -0.777 0.783
C 3.702 -0.566 0.304
H -0.552 -3.801 0.326
H -0.587 -1.057 -1.609
H -2.537 0.114 0.415
H -4.346 -1.086 0.428
H -4.899 -1.885 -1.078
H -5.353 0.179 -1.848
H -3.103 1.744 -1.327
H -1.929 1.001 -2.439
H 0.378 1.257 -1.948
H 0.818 2.250 -0.545
H -0.047 0.454 0.970
H 1.484 1.648 1.634
H 3.497 2.328 2.844
H 5.675 1.177 2.448
H 3.763 -1.379 -0.404

## O=C(O)[C@H]1[C@@H](OCO)COC[C@@H]1Oc1cccc(F)c1, C13H15FO6

Rotational constants (GHz): 0.724, 0.170, 0.155

35
C13H15FO6
O -3.301 -0.437 -1.118
C -2.123 -0.490 -0.871
O -1.377 -1.580 -1.103
C -1.362 0.654 -0.240
C -2.011 0.948 1.115
O -2.012 -0.272 1.848
C -3.201 -0.517 2.545
O -3.402 0.365 3.616
C -1.241 2.035 1.845
O 0.129 1.715 1.974
C 0.739 1.583 0.708
C 0.130 0.428 -0.077
O 0.685 0.399 -1.386
C 1.833 -0.302 -1.595
C 2.589 -0.913 -0.598
C 3.746 -1.606 -0.950
C 4.166 -1.696 -2.268
C 3.389 -1.070 -3.230
F 3.771 -1.142 -4.515
C 2.236 -0.378 -2.929
H -1.973 -2.239 -1.483
H -1.509 1.524 -0.886
H -3.040 1.279 0.952
H -4.062 -0.387 1.889
H -3.127 -1.550 2.882
H -2.738 0.176 4.283
H -1.357 2.980 1.297
H -1.636 2.156 2.849
H 0.618 2.503 0.121
H 1.800 1.420 0.878
H 0.298 -0.517 0.438
H 2.301 -0.858 0.440
H 4.329 -2.079 -0.173
H 5.060 -2.227 -2.554
H 1.652 0.093 -3.704

## O=C(O)[C@H]1[C@H](S)[C@H]1OCc1conn1, C7H8N2O4S

Rotational constants (GHz): 1.181, 0.411, 0.365

22
C7H8N2O4S
O -0.638 -2.086 0.057
C -0.207 -1.311 0.873
O -0.859 -1.007 2.013
C 1.062 -0.561 0.780
C 2.094 -1.073 -0.206
S 3.826 -1.005 0.183
C 1.402 0.198 -0.503
O 0.557 0.206 -1.594
C -0.326 1.320 -1.615
C -1.382 1.263 -0.566
C -2.500 0.505 -0.464
O -3.124 0.790 0.673
N -2.327 1.803 1.314
N -1.346 2.040 0.575
H -1.681 -1.515 2.005
H 1.408 -0.105 1.694
H 1.746 -1.909 -0.797
H 3.820 -1.978 1.102
H 1.942 1.125 -0.334
H -0.772 1.305 -2.606
H 0.233 2.252 -1.494
H -2.928 -0.256 -1.090